**Calculated bond strengths (gas phase, 298.15 K, machine-learned potential, ±0.02 eV)**

C#Cc1cccc(C(=O)NCO)c1:

| bond | radicals formed | bond dissociation enthalpy (eV) |
| --- | --- | --- |
| C-H | C#Cc1cccc(C(=O)N[CH]O)c1 + hydrogen atom ([H]) | 4.013 |
| C-O | C#Cc1cccc(C(=O)N[CH2])c1 + hydroxyl radical ([OH]) | 4.022 |
| C-N | C#Cc1cccc(C([NH])=O)c1 + [CH2]O | 4.210 |
| C-N | C#Cc1cccc([C]=O)c1 + [NH]CO | 4.247 |
| C-C | C#Cc1c[c]ccc1 + O=[C]NCO | 4.454 |
| N-H | C#Cc1cccc(C(=O)[N]CO)c1 + hydrogen atom ([H]) | 4.666 |
| O-H | C#Cc1cccc(C(=O)NC[O])c1 + hydrogen atom ([H]) | 4.685 |
| C-H | C#Cc1cc[c]c(C(=O)NCO)c1 + hydrogen atom ([H]) | 4.850 |
| C-H | C#Cc1[c]c(C(=O)NCO)ccc1 + hydrogen atom ([H]) | 4.876 |
| C-H | C#Cc1c[c]cc(C(=O)NCO)c1 + hydrogen atom ([H]) | 4.907 |
| C-H | C#Cc1[c]ccc(C(=O)NCO)c1 + hydrogen atom ([H]) | 4.953 |
| C-H | [C]#Cc1cccc(C(=O)NCO)c1 + hydrogen atom ([H]) | 5.696 |
| C-C | [C]#C + O=C(NCO)c1c[c]ccc1 | 6.057 |

CC(=O)C1CCC(=O)O1:

| bond | radicals formed | bond dissociation enthalpy (eV) |
| --- | --- | --- |
| C-C | acetyl radical (C[C]=O) + O=C1CC[CH]O1 | 3.486 |
| C-H | CC(=O)[C]1CCC(=O)O1 + hydrogen atom ([H]) | 3.682 |
| C-C | methyl radical ([CH3]) + O=[C]C1CCC(=O)O1 | 3.765 |
| C-H | CC(=O)C1C[CH]C(=O)O1 + hydrogen atom ([H]) | 4.121 |
| C-H | [CH2]C(=O)C1CCC(=O)O1 + hydrogen atom ([H]) | 4.146 |
| C-H | CC(=O)C1[CH]CC(=O)O1 + hydrogen atom ([H]) | 4.263 |

Sc1cccc2ccc(Br)cc12:

| bond | radicals formed | bond dissociation enthalpy (eV) |
| --- | --- | --- |
| S-H | [S]c1cccc2ccc(Br)cc12 + hydrogen atom ([H]) | 3.407 |
| C-Br | Sc1cccc2cc[c]cc12 + bromine atom ([Br]) | 3.556 |
| C-S | sulfanyl radical ([SH]) + Brc1ccc2ccc[c]c2c1 | 3.808 |
| C-H | Sc1cccc2ccc(Br)[c]c12 + hydrogen atom ([H]) | 4.891 |
| C-H | Sc1c[c]cc2ccc(Br)cc12 + hydrogen atom ([H]) | 4.903 |
| C-H | Sc1cccc2[c]cc(Br)cc12 + hydrogen atom ([H]) | 4.909 |
| C-H | Sc1[c]ccc2ccc(Br)cc12 + hydrogen atom ([H]) | 4.921 |
| C-H | Sc1cc[c]c2ccc(Br)cc12 + hydrogen atom ([H]) | 4.923 |
| C-H | Sc1cccc2c[c]c(Br)cc12 + hydrogen atom ([H]) | 4.958 |

NC(=O)CC=NCC=O:

| bond | radicals formed | bond dissociation enthalpy (eV) |
| --- | --- | --- |
| C-N | [N]=CCC(N)=O + [CH2]C=O | 3.030 |
| C-C | [CH2]N=CCC(N)=O + formyl radical ([CH]=O) | 3.104 |
| C-C | N[C]=O + [CH2]C=NCC=O | 3.384 |
| C-H | NC(=O)CC=N[CH]C=O + hydrogen atom ([H]) | 3.563 |
| C-H | NC(=O)[CH]C=NCC=O + hydrogen atom ([H]) | 3.799 |
| C-C | [CH2]C(N)=O + [CH]=NCC=O | 3.893 |
| C-H | NC(=O)CC=NC[C]=O + hydrogen atom ([H]) | 3.922 |
| C-H | NC(=O)C[C]=NCC=O + hydrogen atom ([H]) | 4.229 |
| C-N | amino radical ([NH2]) + O=[C]CC=NCC=O | 4.419 |
| N-H | [NH]C(=O)CC=NCC=O + hydrogen atom ([H]) | 4.993 |